Computed electron affinities of radicals (isolated molecules, 298.15 K, from a machine-learned potential, ±0.5 kcal/mol)

radical: anion, electron affinity (kcal/mol)
COOC[CH]C(=O)OC: COOC[CH-]C(=O)OC, 45.8